Vibrations, computed (gas phase, harmonic)

C[C@@]12CCC[C@@H]1C[C@H](NC(=O)[C@@H]1CCCNC[C@@H]1C(F)F)O2, C16H26F2N2O2:

Harmonic vibrations (cm^-1): 19, 32, 42, 59, 74, 88, 94, 129, 146, 160, 198, 204, 214, 246, 255, 262, 272, 295, 315, 347, 358, 394, 404, 421, 433, 441, 463, 482, 502, 558, 571, 584, 590, 607, 634, 649, 733, 764, 779, 818, 819, 835, 847, 852, 871, 898, 909, 921, 927, 938, 966, 981, 992, 994, 1025, 1033, 1036, 1053, 1061, 1073, 1094, 1101, 1114, 1116, 1129, 1134, 1150, 1153, 1186, 1196, 1200, 1228, 1234, 1245, 1246, 1248, 1255, 1268, 1292, 1294, 1301, 1306, 1311, 1336, 1336, 1338, 1352, 1358, 1364, 1374, 1375, 1388, 1391, 1405, 1408, 1414, 1414, 1423, 1440, 1481, 1487, 1488, 1489, 1494, 1496, 1502, 1503, 1508, 1508, 1515, 1527, 1715, 2976, 2990, 3020, 3032, 3035, 3036, 3041, 3043, 3052, 3058, 3059, 3065, 3070, 3076, 3082, 3083, 3090, 3099, 3105, 3115, 3117, 3122, 3137, 3148, 3566, 3649
Zero-point energy: 11.417 eV
Entropy at 298.15 K (vibrations below 60 cm^-1 counted as 60): 617.9 J/(mol K)
Rotational constants (GHz): 0.544, 0.153, 0.143

c1c(C[C@@H]2CCC[C@@H]3CCSC[C@H]3CN2)nnc2nn[nH]c12, C15H22N6S:

Harmonic vibrations (cm^-1): 22, 25, 37, 68, 83, 97, 135, 167, 233, 235, 247, 264, 271, 289, 306, 308, 342, 348, 352, 376, 433, 444, 457, 460, 478, 480, 519, 548, 560, 600, 646, 693, 701, 704, 730, 770, 786, 795, 801, 809, 820, 839, 852, 862, 884, 905, 932, 959, 968, 982, 996, 999, 1003, 1024, 1041, 1053, 1071, 1088, 1101, 1112, 1136, 1141, 1150, 1162, 1172, 1180, 1188, 1221, 1231, 1242, 1259, 1268, 1280, 1290, 1300, 1305, 1317, 1323, 1326, 1339, 1342, 1353, 1377, 1380, 1381, 1386, 1394, 1401, 1403, 1418, 1426, 1433, 1464, 1472, 1474, 1479, 1482, 1491, 1498, 1502, 1506, 1514, 1599, 1662, 2957, 2975, 2994, 3012, 3014, 3019, 3024, 3032, 3033, 3042, 3052, 3055, 3058, 3064, 3082, 3087, 3104, 3106, 3113, 3205, 3537, 3674
Zero-point energy: 10.168 eV
Entropy at 298.15 K (vibrations below 60 cm^-1 counted as 60): 581.0 J/(mol K)
Rotational constants (GHz): 0.576, 0.107, 0.099

c1c(C[C@@H]2CCC[C@H]3CCSC[C@@H]3CN2)nnc2nn[nH]c12, C15H22N6S:

Harmonic vibrations (cm^-1): 16, 34, 50, 65, 82, 135, 168, 179, 193, 224, 242, 250, 256, 269, 294, 328, 333, 355, 372, 406, 427, 433, 452, 464, 472, 491, 507, 527, 597, 628, 643, 696, 699, 720, 721, 760, 787, 794, 810, 816, 831, 838, 857, 865, 894, 904, 913, 936, 959, 976, 982, 994, 1002, 1012, 1039, 1046, 1071, 1082, 1089, 1108, 1132, 1135, 1154, 1162, 1168, 1174, 1184, 1220, 1236, 1251, 1259, 1268, 1274, 1281, 1293, 1303, 1320, 1323, 1333, 1334, 1343, 1354, 1374, 1375, 1387, 1389, 1390, 1399, 1403, 1410, 1418, 1434, 1465, 1469, 1472, 1480, 1483, 1484, 1495, 1502, 1506, 1517, 1599, 1664, 2932, 3003, 3010, 3013, 3016, 3019, 3023, 3026, 3030, 3034, 3040, 3058, 3066, 3072, 3085, 3095, 3101, 3102, 3113, 3219, 3523, 3674
Zero-point energy: 10.164 eV
Entropy at 298.15 K (vibrations below 60 cm^-1 counted as 60): 576.2 J/(mol K)
Rotational constants (GHz): 0.371, 0.202, 0.158

c1c(C[C@@H]2CCC[C@H]3CCSC[C@H]3CN2)nnc2nn[nH]c12, C15H22N6S:

Harmonic vibrations (cm^-1): 15, 30, 43, 71, 106, 120, 141, 174, 204, 229, 233, 251, 264, 282, 313, 317, 349, 355, 375, 404, 411, 438, 451, 458, 473, 528, 542, 554, 593, 625, 646, 691, 694, 705, 738, 773, 783, 792, 808, 820, 824, 830, 869, 874, 884, 910, 922, 932, 954, 972, 979, 984, 995, 1000, 1028, 1034, 1039, 1087, 1101, 1106, 1131, 1136, 1145, 1152, 1173, 1178, 1188, 1212, 1230, 1235, 1252, 1259, 1275, 1292, 1293, 1308, 1311, 1321, 1332, 1341, 1343, 1353, 1367, 1378, 1382, 1387, 1394, 1399, 1406, 1416, 1422, 1433, 1469, 1473, 1480, 1482, 1483, 1488, 1498, 1501, 1509, 1522, 1598, 1664, 2997, 2998, 3007, 3011, 3018, 3021, 3028, 3036, 3045, 3048, 3052, 3052, 3064, 3069, 3076, 3102, 3104, 3106, 3122, 3201, 3551, 3676
Zero-point energy: 10.174 eV
Entropy at 298.15 K (vibrations below 60 cm^-1 counted as 60): 576.3 J/(mol K)
Rotational constants (GHz): 0.616, 0.111, 0.100